Electron affinities of radicals (computed, gas phase, 298.15 K, ±0.5 kcal/mol)

| radical | anion | electron affinity (kcal/mol) |
| --- | --- | --- |
| [CH2]C(=O)CC1COCO1 | [CH2-]C(=O)CC1COCO1 | 50.4 |
| CC(=O)[CH]C1COCO1 | CC(=O)[CH-]C1COCO1 | 50.6 |
| [CH2]C(=O)OC1COCO1 | [CH2-]C(=O)OC1COCO1 | 48.1 |
| COC(=O)[C]1COCO1 | COC(=O)[C-]1COCO1 | 32.3 |